## Bonds broken and formed, calculated (gas phase, 298.15 K, bond dissociation enthalpies in kJ/mol, machine-learned potential, ±3 kJ/mol)

C=Cc1cc(CO)nc(C2CC2)n1 + CCl → C + C=Cc1nc(C2CC2)nc(CO)c1Cl; broken H-C in C=Cc1cc(CO)nc(C2CC2)n1 480.2, C-Cl in CCl 349.7; formed H-C in C 438.0, C-Cl in C=Cc1nc(C2CC2)nc(CO)c1Cl 406.5; ΔH 829.9 - 844.5 = -14.6 kJ/mol